Bonds broken and formed (computed, isolated molecules, 298.15 K, bond dissociation enthalpies in kcal/mol, machine-learned potential, ±0.6 kcal/mol)

COCC(=O)N(C)Cc1ccccc1 + hydrogen sulfide, S → methanethiol, CS + COCC(=O)NCc1ccccc1: ΔH -4.1 kcal/mol
  broken: C-N in COCC(=O)N(C)Cc1ccccc1 90.1, S-H in hydrogen sulfide, S 90.9
  formed: C-S in methanethiol, CS 74.4, N-H in COCC(=O)NCc1ccccc1 110.7